## Computed molecules in contact (gas phase, best geometry found, against the relaxed molecules far apart, machine-learned potential, ±0.1 kcal/mol)

| pair | interaction energy (kcal/mol) |
| --- | --- |
| N#CCCC#N with C=C | -3.3 |
| CC(=O)O with NC(N)=O | -16.0 |